## Computed enthalpies of isomers of C8H13NO (isolated molecules, 298.15 K, ±0.2 kcal/mol)

| isomer | ΔH relative to the lowest isomer listed (kcal/mol) |
| --- | --- |
| CO[C@@H]1C=C[C@H](CN)C=C1 | 0.2 |
| CO[C@@H]1C=C[C@@H](CN)C=C1 | 0.0 |